Relaxed molecules, computed positions (Å). Atoms in the order of the SMILES, hydrogens last

atom	x (Å)	y (Å)	z (Å)
C1	-1.641	0.023	-1.180
P2	0.161	0.177	-0.853
C3	0.460	-1.520	-0.220
C4	0.085	1.105	0.736
P5	1.701	1.387	1.593
H6	-2.177	-0.378	-0.318
H7	-1.799	-0.639	-2.032
H8	-2.055	0.999	-1.433
H9	-0.211	-1.769	0.605
H10	1.491	-1.629	0.110
H11	0.294	-2.227	-1.033
H12	-0.591	0.621	1.446
H13	-0.329	2.093	0.526
H14	2.150	0.048	1.611
H15	2.458	1.709	0.443

Bonds of each atom but hydrogen, with their lengths:
C1: P2 1.838, H6 1.091, H7 1.090, H8 1.090
P2: C1 1.838, C3 1.836, C4 1.842
C3: P2 1.836, H9 1.092, H10 1.088, H11 1.090
C4: P2 1.842, P5 1.851, H12 1.093, H13 1.092
P5: C4 1.851, H14 1.412, H15 1.414

SMILES: CP(C)CP

---

atom	x (Å)	y (Å)	z (Å)
N1	-1.705	-1.432	-3.236
C2	-1.253	-0.356	-2.478
C3	-0.529	0.681	-3.075
C4	-0.030	1.719	-2.307
C5	-0.207	1.747	-0.919
C6	0.361	2.844	-0.134
C7	0.809	2.795	1.132
C8	0.938	1.594	1.995
O9	0.639	1.648	3.171
C10	1.605	0.348	1.429
C11	1.012	-0.951	1.876
C12	0.781	-2.040	1.080
C13	0.256	-3.151	1.792
C14	0.102	-2.881	3.122
S15	0.577	-1.283	3.508
C16	-0.957	0.721	-0.336
C17	-1.467	-0.318	-1.098
H18	-1.842	-1.235	-4.212
H19	-2.487	-1.927	-2.840
H20	-0.363	0.669	-4.145
H21	0.524	2.515	-2.787
H22	0.384	3.809	-0.629
H23	1.080	3.718	1.628
H24	2.643	0.426	1.770
H25	1.624	0.374	0.342
H26	0.981	-2.037	0.018
H27	0.003	-4.099	1.340
H28	-0.284	-3.529	3.890
H29	-1.161	0.739	0.726
H30	-2.034	-1.106	-0.620

Bonds of each atom but hydrogen, with their lengths:
N1: C2 1.392, H18 1.005, H19 1.007
C2: N1 1.392, C3 1.399, C17 1.397
C3: C2 1.399, C4 1.384, H20 1.083
C4: C3 1.384, C5 1.400, H21 1.082
C5: C4 1.400, C6 1.464, C16 1.398
C6: C5 1.464, C7 1.344, H22 1.085
C7: C6 1.344, C8 1.485, H23 1.082
C8: C7 1.485, O9 1.215, C10 1.522
O9: C8 1.215
C10: C8 1.522, C11 1.496, H24 1.095, H25 1.087
C11: C10 1.496, C12 1.369, S15 1.721
C12: C11 1.369, C13 1.420, H26 1.081
C13: C12 1.420, C14 1.366, H27 1.080
C14: C13 1.366, S15 1.711, H28 1.076
S15: C11 1.721, C14 1.711
C16: C5 1.398, C17 1.386, H29 1.082
C17: C2 1.397, C16 1.386, H30 1.082

Double bonds: C6=C7, C8=O9
Aromatic bonds: C2:C3, C2:C17, C3:C4, C4:C5, C5:C16, C11:C12, C11:S15, C12:C13, C13:C14, C14:S15, C16:C17

C6=C7 Z: C5 and C8 on the same side

SMILES: Nc1ccc(/C=C\C(=O)Cc2cccs2)cc1

---

atom	x (Å)	y (Å)	z (Å)
C1	1.634	1.570	2.876
O2	0.714	0.882	2.018
C3	1.051	0.897	0.723
O4	2.032	1.437	0.280
C5	0.045	0.160	-0.085
C6	0.185	0.080	-1.411
C7	-0.765	-0.600	-2.313
O8	-0.613	-0.567	-3.513
C9	-1.984	-1.320	-1.727
C10	-1.623	-2.411	-0.826
N11	-1.327	-3.269	-0.110
H12	1.229	1.470	3.875
H13	1.704	2.616	2.587
H14	2.618	1.115	2.809
H15	-0.774	-0.293	0.455
H16	1.033	0.549	-1.893
H17	-2.558	-1.711	-2.563
H18	-2.602	-0.606	-1.182

Bonds of each atom but hydrogen, with their lengths:
C1: O2 1.434, H12 1.083, H13 1.087, H14 1.086
O2: C1 1.434, C3 1.338
C3: O2 1.338, O4 1.204, C5 1.486
O4: C3 1.204
C5: C3 1.486, C6 1.336, H15 1.081
C6: C5 1.336, C7 1.476, H16 1.082
C7: C6 1.476, O8 1.210, C9 1.532
O8: C7 1.210
C9: C7 1.532, C10 1.460, H17 1.087, H18 1.090
C10: C9 1.460, N11 1.156
N11: C10 1.156

Double bonds: C3=O4, C5=C6, C7=O8
Triple bond: C10#N11

C5=C6 E: C3 and C7 on opposite sides

SMILES: COC(=O)/C=C/C(=O)CC#N

---

atom	x (Å)	y (Å)	z (Å)
Si1	-0.960	-1.256	2.167
C2	0.231	-0.496	0.936
C3	1.041	-1.507	0.137
C4	1.189	-1.144	-1.152
C5	0.493	0.114	-1.358
C6	0.646	1.271	-2.038
C7	-0.129	2.303	-1.339
C8	-0.710	1.789	-0.231
C9	-0.445	0.316	-0.203
H10	-1.893	-2.149	1.449
H11	-0.224	-2.040	3.180
H12	-1.738	-0.201	2.849
H13	0.925	0.156	1.476
H14	1.474	-2.394	0.582
H15	1.782	-1.668	-1.886
H16	1.287	1.450	-2.887
H17	-0.209	3.328	-1.670
H18	-1.371	2.314	0.441
H19	-1.393	-0.185	-0.453

Bonds of each atom but hydrogen, with their lengths:
Si1: C2 1.874, H10 1.478, H11 1.477, H12 1.478
C2: Si1 1.874, C3 1.522, C9 1.554, H13 1.095
C3: C2 1.522, C4 1.347, H14 1.083
C4: C3 1.347, C5 1.452, H15 1.079
C5: C4 1.452, C6 1.351, C9 1.502
C6: C5 1.351, C7 1.468, H16 1.079
C7: C6 1.468, C8 1.353, H17 1.080
C8: C7 1.353, C9 1.497, H18 1.079
C9: C2 1.554, C5 1.502, C8 1.497, H19 1.101

Double bonds: C3=C4, C5=C6, C7=C8

SMILES: [SiH3][C@H]1C=CC2=CC=C[C@@H]21